Bonds broken and formed, computed (gas phase, 298.15 K, bond dissociation enthalpies in kJ/mol, ±2 kJ/mol)

N#Cc1nc(S)cs1 + F -> N#Cc1nc(F)cs1 + S
Broken: C-S in N#Cc1nc(S)cs1 375.7, F-H in F 570.3
Formed: C-F in N#Cc1nc(F)cs1 530.5, S-H in S 380.5
ΔH = 946.0 - 911.0 = 35.0 kJ/mol

CC=C=CC(N)=O + N -> NC=C=CC(N)=O + C
Broken: C-C in CC=C=CC(N)=O 329.6, N-H in N 448.6
Formed: C-N in NC=C=CC(N)=O 320.7, C-H in C 438.0
ΔH = 778.2 - 758.7 = 19.5 kJ/mol

Cc1coc(F)n1 + N -> Nc1coc(F)n1 + C
Broken: C-C in Cc1coc(F)n1 471.9, N-H in N 448.6
Formed: C-N in Nc1coc(F)n1 465.2, C-H in C 438.0
ΔH = 920.5 - 903.2 = 17.3 kJ/mol

C=CC(O)C=CC=O + S -> C=CS + O=CC=CCO
Broken: C-C in C=CC(O)C=CC=O 290.6, S-H in S 380.5
Formed: C-S in C=CS 360.7, C-H in O=CC=CCO 283.3
ΔH = 671.1 - 644.0 = 27.1 kJ/mol

c1cc(C2CC2)[nH]n1 + CCl -> C + Clc1cc(C2CC2)[nH]n1
Broken: H-C in c1cc(C2CC2)[nH]n1 488.9, C-Cl in CCl 349.7
Formed: H-C in C 438.0, C-Cl in Clc1cc(C2CC2)[nH]n1 417.3
ΔH = 838.6 - 855.3 = -16.7 kJ/mol

CSCOC(=O)C(O)S + ClCl -> CSCOC(=O)C(O)(S)Cl + Cl
Broken: C-H in CSCOC(=O)C(O)S 344.6, Cl-Cl in ClCl 242.0
Formed: C-Cl in CSCOC(=O)C(O)(S)Cl 269.8, H-Cl in Cl 431.1
ΔH = 586.6 - 700.9 = -114.3 kJ/mol